Computed enthalpies of isomers of C11H15NO3S (isolated molecules, 298.15 K, from a machine-learned potential, ±3 kJ/mol)

isomer: relative enthalpy (kJ/mol)
- CC(=O)CNS(=O)(=O)CCc1ccccc1: 2
- CS(=O)(=O)N1CCO[C@@H](c2ccccc2)C1: 47
- CS(=O)(=O)[C@@H]1CN(c2ccccc2)CCO1: 93
- COc1ccc(COC(=N)C[S@@](C)=O)cc1: 129
- CS(=O)(=O)CN(C=O)CCc1ccccc1: 0
- CS(=O)(=O)[C@@H](CC=O)Cc1ccc(N)cc1: 13
- CC(=O)CS(=O)(=O)NCCc1ccccc1: 7
- COc1ccc(CN(C=O)C[S@@](C)=O)cc1: 93